Geometry of [SiH3][C@@H]1CCC=C[C@@H]1Oc1ccccc1, C12H16OSi, computed (gas phase, Å, at the energy minimum)

30
[SiH3][C@@H]1CCC=C[C@@H]1Oc1ccccc1
Si 0.393 0.050 2.991
C 0.063 1.329 1.651
C -1.387 1.822 1.668
C -1.581 2.954 0.670
C -0.981 2.616 -0.662
C -0.098 1.633 -0.849
C 0.431 0.787 0.275
O -0.113 -0.545 0.219
C 0.312 -1.396 -0.757
C 1.357 -1.136 -1.639
C 1.712 -2.099 -2.583
C 1.039 -3.310 -2.656
C -0.005 -3.560 -1.767
C -0.369 -2.613 -0.825
H 1.683 -0.628 2.749
H -0.692 -0.945 3.072
H 0.467 0.755 4.291
H 0.721 2.184 1.846
H -2.042 0.989 1.405
H -1.669 2.150 2.671
H -2.642 3.174 0.543
H -1.123 3.874 1.049
H -1.291 3.208 -1.515
H 0.266 1.424 -1.847
H 1.520 0.714 0.207
H 1.898 -0.203 -1.609
H 2.524 -1.889 -3.265
H 1.320 -4.048 -3.393
H -0.540 -4.498 -1.811
H -1.175 -2.792 -0.128

Rotational constants (GHz): 1.087, 0.379, 0.319